Computed bonds broken and formed (isolated molecules, 298.15 K, bond dissociation enthalpies in kcal/mol, ±0.4 kcal/mol)

NCC(F)F + hydrogen bromide, Br → FC(F)CNBr + hydrogen, [H][H]: ΔH 35.2 kcal/mol
  broken: N-H in NCC(F)F 101.8, Br-H in hydrogen bromide, Br 87.2
  formed: N-Br in FC(F)CNBr 49.7, H-H in hydrogen, [H][H] 104.1

NCCN + hydrogen peroxide, OO → water, O + NCCNO: ΔH -31.7 kcal/mol
  broken: H-N in NCCN 99.4, O-O in hydrogen peroxide, OO 50.1
  formed: H-O in water, O 118.6, N-O in NCCNO 62.6

NCCl + water, O → NCO + hydrogen chloride, Cl: ΔH 5.1 kcal/mol
  broken: C-Cl in NCCl 81.9, O-H in water, O 118.6
  formed: C-O in NCO 92.4, Cl-H in hydrogen chloride, Cl 103.0

NCF + methane, C → CC(N)F + hydrogen, [H][H]: ΔH 7.4 kcal/mol
  broken: C-H in NCF 99.6, C-H in methane, C 104.7
  formed: C-C in CC(N)F 92.8, H-H in hydrogen, [H][H] 104.1

NCOc1ccccc1 + hydrogen fluoride, F → NF + anisole, COc1ccccc1: ΔH 58.2 kcal/mol
  broken: N-C in NCOc1ccccc1 89.1, F-H in hydrogen fluoride, F 136.3
  formed: N-F in NF 69.7, C-H in anisole, COc1ccccc1 97.5

NCc1ccncc1 + chlorine, ClCl → NCc1ccncc1Cl + hydrogen chloride, Cl: ΔH -29.2 kcal/mol
  broken: C-H in NCc1ccncc1 113.0, Cl-Cl in chlorine, ClCl 57.8
  formed: C-Cl in NCc1ccncc1Cl 97.0, H-Cl in hydrogen chloride, Cl 103.0

CC#CCN(C)N=O + chlorine, ClCl → CN(CC#CCCl)N=O + hydrogen chloride, Cl: ΔH -23.7 kcal/mol
  broken: C-H in CC#CCN(C)N=O 91.5, Cl-Cl in chlorine, ClCl 57.8
  formed: C-Cl in CN(CC#CCCl)N=O 70.0, H-Cl in hydrogen chloride, Cl 103.0